Acidities, computed (gas phase, 298.15 K, ±0.5 kcal/mol):

Cc1cccc(C(=O)CBr)c1

ion formed: atom; deprotonation enthalpy (kcal/mol)
Cc1cccc(C(=O)[CH-]Br)c1: C; 351.6

Cc1cccc(C(=O)CC#N)c1

Cc1cccc(C(=O)[CH-]C#N)c1: C; 335.3

Cc1cccc(C(=O)CC(C)(C)C)c1

Cc1cccc(C(=O)[CH-]C(C)(C)C)c1: C; 358.1